Bond strengths of COC(=O)C1C=C1C=O (computed, isolated molecules, 298.15 K, ±2 kJ/mol)

{"bond": "C-C", "radicals_formed": "CO[C]=O + O=CC1=C[CH]1", "bond_dissociation_enthalpy_kj_per_mol": 355}
{"bond": "C-O", "radicals_formed": "[CH3] (methyl radical) + [O]C(=O)C1C=C1C=O", "bond_dissociation_enthalpy_kj_per_mol": 369}
{"bond": "C-H", "radicals_formed": "COC(=O)C1C=C1[C]=O + [H] (hydrogen atom)", "bond_dissociation_enthalpy_kj_per_mol": 379}
{"bond": "C-H", "radicals_formed": "COC(=O)[C]1C=C1C=O + [H] (hydrogen atom)", "bond_dissociation_enthalpy_kj_per_mol": 394}
{"bond": "C-C", "radicals_formed": "COC(=O)C1[C]=C1 + [CH]=O (formyl radical)", "bond_dissociation_enthalpy_kj_per_mol": 394}
{"bond": "C-H", "radicals_formed": "[CH2]OC(=O)C1C=C1C=O + [H] (hydrogen atom)", "bond_dissociation_enthalpy_kj_per_mol": 416}
{"bond": "C-O", "radicals_formed": "C[O] (methoxy radical) + O=[C]C1C=C1C=O", "bond_dissociation_enthalpy_kj_per_mol": 422}
{"bond": "C-H", "radicals_formed": "COC(=O)C1[C]=C1C=O + [H] (hydrogen atom)", "bond_dissociation_enthalpy_kj_per_mol": 463}